# Enthalpies of isomers, calculated (isolated molecules, 298.15 K)

## C8H13N5O4S (±0.3 kcal/mol)

| isomer | ΔH relative to the lowest isomer listed (kcal/mol) |
| --- | --- |
| O=S(=O)(NCO)[C@]1(/N=C/c2ncno2)CCCN1 | 0.0 |
| O=S(=O)(NCO)[C@]1(/N=C\c2ncno2)CCCN1 | 7.7 |

## C14H16O2 (±0.3 kcal/mol)

| isomer | ΔH relative to the lowest isomer listed (kcal/mol) |
| --- | --- |
| O=C(/C=C/C1CC1)OCCc1ccccc1 | 0.0 |
| O=C(/C=C\C1CC1)OCCc1ccccc1 | 1.1 |

## C13H21N3S (±0.3 kcal/mol)

| isomer | ΔH relative to the lowest isomer listed (kcal/mol) |
| --- | --- |
| C(#C[C@H]1NC[C@@H]2CCN[C@@H]2S1)[C@H]1CCCCN1 | 0.0 |
| C(#C[C@H]1NC[C@@H]2CCN[C@H]2S1)[C@H]1CCCCN1 | 0.4 |
| C(#C[C@H]1NC[C@H]2CCN[C@@H]2S1)[C@H]1CCCCN1 | 1.0 |
| C(#C[C@H]1NC[C@H]2CCN[C@H]2S1)[C@H]1CCCCN1 | 2.6 |

## C13H19NOSi (±0.3 kcal/mol)

| isomer | ΔH relative to the lowest isomer listed (kcal/mol) |
| --- | --- |
| C=CO[C@H](/C=C/c1ccncc1)[Si](C)(C)C | 0.0 |
| C=CO[C@H](/C=C\c1ccncc1)[Si](C)(C)C | 2.3 |

## C6H7NO4S (±0.5 kcal/mol)

| isomer | ΔH relative to the lowest isomer listed (kcal/mol) |
| --- | --- |
| CS[C@H]1C(=O)NC(=O)[C@@H]1C(=O)O | 0.0 |
| COC(=O)[C@H]1C(=O)NC(=O)[C@@H]1S | 9.1 |
| O=S(=O)(O)OCc1ccncc1 | 39.1 |
| C#C/C=N\OC(=O)CS(C)(=O)=O | 118.3 |
| C#CCC(=O)O/N=C/S(C)(=O)=O | 125.0 |

## C13H14O5 (±0.8 kcal/mol)

| isomer | ΔH relative to the lowest isomer listed (kcal/mol) |
| --- | --- |
| CC(=O)OCC(=O)OC(=O)Cc1ccc(C)cc1 | 0.0 |
| COC(=O)CC(=O)OC(=O)Cc1ccc(C)cc1 | 3.3 |
| COc1ccc(CC(=O)OC(=O)CC(C)=O)cc1 | 19.6 |
| CC(=O)CCC(=O)OC(=O)COc1ccccc1 | 19.6 |
| COC(=O)C(=O)CCC(=O)c1ccc(OC)cc1 | 31.5 |
| COc1ccc(CC(=O)OC(=O)C[C@H]2CO2)cc1 | 48.9 |

## C16H29FN2O (±0.3 kcal/mol)

| isomer | ΔH relative to the lowest isomer listed (kcal/mol) |
| --- | --- |
| F[C@H]1CNC[C@H](O[C@@H]2CC[C@H]3CCCCC[C@@H]3NC2)C1 | 0.0 |
| F[C@H]1CNC[C@H](O[C@H]2CC[C@@H]3CCCCC[C@@H]3NC2)C1 | 0.7 |
| F[C@H]1CNC[C@H](O[C@H]2CC[C@H]3CCCCC[C@@H]3NC2)C1 | 0.8 |
| F[C@H]1CNC[C@@H](O[C@H]2CC[C@H]3CCCCC[C@H]3NC2)C1 | 3.2 |

## C7H11N3O4S2 (±0.7 kcal/mol)

| isomer | ΔH relative to the lowest isomer listed (kcal/mol) |
| --- | --- |
| NCc1cc(S(N)(=O)=O)ccc1S(N)(=O)=O | 0.0 |
| CC(C)(C)c1snnc1S(=O)(=O)NC(=O)O | 5.8 |
| C[C@H](N(C)c1nsc(C=O)c1O)S(N)(=O)=O | 9.0 |
| O=S(=O)(c1cn(CO)cn1)[C@]1(NO)C[C@H]1S | 69.5 |